## Computed reaction enthalpies from bond strengths (gas phase, 298.15 K, bond dissociation enthalpies in kcal/mol, machine-learned potential, ±0.5 kcal/mol)

C=CCSC=CO + O (water) → OC=CO + C=CCS: ΔH 13.7 kcal/mol
  broken: C-S in C=CCSC=CO 91.3, O-H in O (water) 118.6
  formed: C-O in OC=CO 108.5, S-H in C=CCS 87.7